# Reaction enthalpies from bond strengths (calculated, isolated molecules, 298.15 K, bond dissociation enthalpies in kJ/mol, ±1.9 kJ/mol)

CS(=O)(=O)CCCN + N -> CS(=O)(=O)CN + CCN; broken C-C in CS(=O)(=O)CCCN 394.2, N-H in N 448.6; formed C-N in CS(=O)(=O)CN 376.4, C-H in CCN 425.7; ΔH 842.8 - 802.1 = 40.7 kJ/mol

CS(=O)CCC(=O)O + [H][H] -> CS(C)=O + CC(=O)O; broken C-C in CS(=O)CCC(=O)O 359.8, H-H in [H][H] 435.4; formed C-H in CS(C)=O 424.5, C-H in CC(=O)O 412.6; ΔH 795.2 - 837.1 = -41.9 kJ/mol

CS(=O)CCC=O + N -> CS(=O)CC(N)C=O + [H][H]; broken C-H in CS(=O)CCC=O 374.9, N-H in N 448.6; formed C-N in CS(=O)CC(N)C=O 317.7, H-H in [H][H] 435.4; ΔH 823.5 - 753.1 = 70.4 kJ/mol